Electron affinities of radicals (calculated, isolated molecules, 298.15 K, ±0.7 kcal/mol):

radical	anion	electron affinity (kcal/mol)
CC(C)c1ccccc1C(=O)[C]1CCCCC1B(O)O	CC(C)c1ccccc1C(=O)[C-]1CCCCC1B(O)O	44.2
CC(C)c1ccccc1C(=O)C1CCCCC1B([O])O	CC(C)c1ccccc1C(=O)C1CCCCC1B([O-])O	77.9